Conformers (computed, isolated molecules, atoms numbered as in the SMILES, hydrogens last, ±0.4 kJ/mol)

C=C(/C=C/N(C)C)Oc1ccccc1:

| conformer | shape | energy above the lowest (kJ/mol) |
| --- | --- | --- |
| 1 | C1-C2-C3-C4 180°; C3-C4-N5-C6 9°; C1-C2-O8-C9 0°; C2-O8-C9-C10 -93° | 0.00 |
| 2 | C1-C2-C3-C4 177°; C3-C4-N5-C6 152°; C1-C2-O8-C9 103°; C2-O8-C9-C10 -8° | 1.43 |

C=C(/C=C\N(C)C)Oc1ccccc1:

| conformer | shape | energy above the lowest (kJ/mol) |
| --- | --- | --- |
| 1 | C1-C2-C3-C4 159°; C3-C4-N5-C6 170°; C1-C2-O8-C9 124°; C2-O8-C9-C10 -21° | 0.00 |
| 2 | C1-C2-C3-C4 30°; C3-C4-N5-C6 44°; C1-C2-O8-C9 -130°; C2-O8-C9-C10 28° | 4.02 |
| 3 | C1-C2-C3-C4 160°; C3-C4-N5-C6 175°; C1-C2-O8-C9 -21°; C2-O8-C9-C10 130° | 5.71 |
| 4 | C1-C2-C3-C4 42°; C3-C4-N5-C6 29°; C1-C2-O8-C9 6°; C2-O8-C9-C10 82° | 5.90 |

C=C(/C=C/N)C(F)(F)F:

| conformer | shape | energy above the lowest (kJ/mol) |
| --- | --- | --- |
| 1 | C1-C2-C3-C4 -179°; C3-C4-N5-H14 154°; C1-C2-C6-F7 119° | 0.00 |
| 2 | C1-C2-C3-C4 -35°; C3-C4-N5-H14 149°; C1-C2-C6-F7 -124° | 4.57 |

C=C(/C=C/N)C1CCC1:

| conformer | shape | energy above the lowest (kJ/mol) |
| --- | --- | --- |
| 1 | C1-C2-C3-C4 -177°; C3-C4-N5-H14 18°; C1-C2-C6-C7 -113° | 0.00 |
| 2 | C1-C2-C3-C4 -35°; C3-C4-N5-H14 147°; C1-C2-C6-C7 -119° | 9.21 |
| 3 | C1-C2-C3-C4 34°; C3-C4-N5-H14 -146°; C1-C2-C6-C7 -118° | 9.24 |
| 4 | C1-C2-C3-C4 35°; C3-C4-N5-H14 -15°; C1-C2-C6-C7 -132° | 10.63 |
| 5 | C1-C2-C3-C4 -178°; C3-C4-N5-H14 19°; C1-C2-C6-C7 124° | 12.37 |